Bond dissociation enthalpies, calculated (gas phase, 298.15 K, from a machine-learned potential, ±0.5 kcal/mol):

CC(=O)CC(N)C(C)(C)C

bond: radicals formed | bond dissociation enthalpy (kcal/mol)
- C-C: [CH2]C(C)=O + CC(C)(C)[CH]N | 77.4
- C-C: CC(=O)C[CH]N + C[C](C)C | 78.0
- C-C: C[C]=O + [CH2]C(N)C(C)(C)C | 84.3
- C-C: [CH3] + CC(C)(C)C(N)C[C]=O | 84.8
- C-N: CC(=O)C[CH]C(C)(C)C + [NH2] | 86.5
- C-C: C[C](C)C(N)CC(C)=O + [CH3] | 87.0
- C-H: CC(=O)C[C](N)C(C)(C)C + [H] | 90.4
- C-H: CC(=O)[CH]C(N)C(C)(C)C + [H] | 92.2
- C-H: [CH2]C(=O)CC(N)C(C)(C)C + [H] | 96.4
- N-H: CC(=O)CC([NH])C(C)(C)C + [H] | 100.0
- C-H: [CH2]C(C)(C)C(N)CC(C)=O + [H] | 101.5

CC(=O)CC(N)CC(N)=O

- C-C: [CH2]C(C)=O + N[CH]CC(N)=O | 79.3
- C-C: CC(=O)C[CH]N + [CH2]C(N)=O | 82.2
- C-C: [CH3] + NC(=O)CC(N)C[C]=O | 85.8
- C-C: C[C]=O + [CH2]C(N)CC(N)=O | 86.1
- C-N: CC(=O)C[CH]CC(N)=O + [NH2] | 87.5
- C-C: [CH2]C(N)CC(C)=O + N[C]=O | 90.3
- C-H: CC(=O)C[C](N)CC(N)=O + [H] | 91.2
- C-H: CC(=O)[CH]C(N)CC(N)=O + [H] | 94.0
- C-H: [CH2]C(=O)CC(N)CC(N)=O + [H] | 96.4
- C-H: CC(=O)CC(N)[CH]C(N)=O + [H] | 96.4
- C-N: CC(=O)CC(N)C[C]=O + [NH2] | 101.3
- N-H: CC(=O)CC([NH])CC(N)=O + [H] | 101.5
- N-H: CC(=O)CC(N)CC([NH])=O + [H] | 113.9

CC(=O)CC(N)CCO

- C-C: [CH2]C(C)=O + N[CH]CCO | 78.6
- C-C: [CH3] + NC(C[C]=O)CCO | 83.5
- C-C: C[C]=O + [CH2]C(N)CCO | 83.6
- C-C: CC(=O)C[CH]N + [CH2]CO | 83.7
- C-N: CC(=O)C[CH]CCO + [NH2] | 85.4
- C-C: [CH2]C(N)CC(C)=O + [CH2]O | 87.8
- C-H: CC(=O)C[C](N)CCO + [H] | 90.5
- C-H: CC(=O)[CH]C(N)CCO + [H] | 91.5
- C-H: CC(=O)CC(N)C[CH]O + [H] | 92.6
- C-O: [CH2]CC(N)CC(C)=O + [OH] | 94.5
- C-H: [CH2]C(=O)CC(N)CCO + [H] | 97.0
- C-H: CC(=O)CC(N)[CH]CO + [H] | 100.0
- N-H: CC(=O)CC([NH])CCO + [H] | 101.7
- O-H: CC(=O)CC(N)CC[O] + [H] | 105.9